Geometry, computed (isolated molecules, Å, at the energy minimum)

20
C6H8F4OS
F -1.7880 0.2635 -0.4573
C 0.2480 -0.8246 -0.0185
H 2.3827 0.4448 -1.2785
F -2.2559 -1.2856 1.7338
C -0.6238 0.3866 0.2534
H 1.8197 0.2371 -2.9369
H -0.1767 -1.0018 -2.1230
C 0.6946 -0.8977 -1.4768
F -1.9612 -0.0212 3.4511
C -1.3868 -0.5007 2.3627
H -0.3050 -1.7244 0.2423
H -0.6684 2.5096 0.1126
C 0.0373 1.7076 -0.0936
F -0.3667 -1.2742 2.7499
H 1.3073 -1.7921 -1.6008
S 0.5013 1.8290 -1.8262
C 1.4942 0.3233 -1.9017
H 0.9095 1.8353 0.5471
H 1.1174 -0.7640 0.6377
O -0.9796 0.5497 1.6226

Structure: FC(F)(F)O[C@]1(F)CCCSC1

19
C5H7F4NO2
C 0.2141 -0.5283 0.2642
H 1.5850 0.3867 -1.0546
H -0.3700 2.1722 -1.3772
F 2.0989 -1.5887 2.9562
H 1.1510 -1.2728 -1.4967
H 0.0520 0.5146 -2.9946
C -1.4630 1.0651 -0.1056
H -1.1044 -0.5355 -2.1886
C 1.1198 -0.8576 2.4461
F 1.2306 0.3697 2.9387
H -1.8404 1.9465 0.3994
H -2.2370 0.3016 -0.1689
O -0.4186 0.5685 0.7745
C -0.3451 0.2295 -2.0234
C 0.7634 -0.3243 -1.1302
N -1.0009 1.3816 -1.4126
F -0.0373 -1.3595 2.8502
O 1.2763 -0.8863 1.0959
F -0.6744 -1.5827 0.2272

Structure: FC(F)(F)O[C@]1(F)CCNCO1